# Geometry and vibrations (computed, isolated molecules, Å, at the energy minimum)

## COC(=O)[C@H]1CC[C@H](SC)C1, C8H14O2S

Frequencies (harmonic, cm-1): 28, 38, 61, 95, 133, 160, 168, 180, 223, 264, 288, 326, 366, 432, 486, 655, 670, 741, 755, 820, 842, 861, 922, 953, 963, 973, 978, 987, 1016, 1056, 1111, 1115, 1166, 1186, 1190, 1213, 1234, 1246, 1274, 1290, 1307, 1334, 1344, 1358, 1363, 1397, 1476, 1480, 1485, 1492, 1496, 1497, 1509, 1513, 1788, 3038, 3045, 3047, 3059, 3062, 3065, 3096, 3112, 3124, 3128, 3133, 3147, 3147, 3179
Zero-point energy: 133.9 kcal/mol
Entropy at 298.15 K (vibrations below 60 cm^-1 counted as 60): 467.4 J/(mol K)
Rotational constants (GHz): 2.128, 0.479, 0.421

25
COC(=O)[C@H]1CC[C@H](SC)C1 C8H14O2S
C -1.528 0.006 -0.190
O 1.562 -1.240 -0.278
H -1.136 0.512 1.853
H 0.632 1.500 -1.471
C 0.607 0.798 0.604
C -3.068 -2.148 0.550
C -1.389 1.441 -0.690
H -1.972 2.099 -0.042
H -0.362 -1.008 1.369
H -1.129 -0.685 -0.937
H 4.792 0.474 -0.585
S -3.254 -0.412 0.109
C 0.110 1.734 -0.543
C 3.936 -0.190 -0.582
H 4.137 -1.074 0.018
H 0.310 2.779 -0.318
C -0.624 -0.005 1.040
H 1.027 1.382 1.421
O 2.864 0.567 -0.010
C 1.698 -0.094 0.074
H 3.684 -0.498 -1.593
H -4.068 -2.547 0.697
H -1.746 1.570 -1.709
H -2.502 -2.264 1.470
H -2.582 -2.697 -0.255

## N[C@](O)(CCF)c1ccncc1, C8H11FN2O

Frequencies (harmonic, cm-1): 45, 48, 111, 191, 209, 237, 277, 325, 344, 352, 387, 424, 457, 498, 517, 576, 620, 676, 725, 765, 839, 863, 895, 898, 922, 959, 986, 1007, 1009, 1063, 1090, 1093, 1098, 1134, 1142, 1209, 1241, 1248, 1265, 1286, 1348, 1355, 1384, 1417, 1432, 1439, 1465, 1521, 1528, 1607, 1645, 1669, 3050, 3075, 3107, 3135, 3173, 3175, 3204, 3220, 3494, 3579, 3792
Zero-point energy: 118.4 kcal/mol
Entropy at 298.15 K (vibrations below 60 cm^-1 counted as 60): 430.8 J/(mol K)
Rotational constants (GHz): 1.448, 0.692, 0.613

23
N[C@](O)(CCF)c1ccncc1 C8H11FN2O
H 1.124 -0.968 -1.898
H -1.261 1.569 -1.877
C -0.905 -1.480 -0.667
H -0.288 -3.292 0.320
C -0.770 1.079 1.134
H 0.507 -1.824 0.936
H -1.758 -1.360 0.002
H -0.916 2.060 3.038
F 1.221 -2.565 -0.788
H 2.906 1.894 1.559
N -1.551 0.633 -1.621
H -1.831 0.891 1.053
C 1.860 1.650 1.423
H 2.161 0.713 -0.488
C -0.257 1.741 2.241
H -1.253 -2.001 -1.561
O 0.579 -0.198 -2.092
C -0.422 -0.085 -1.087
C 0.100 0.681 0.120
C 0.122 -2.322 0.048
C 1.446 0.980 0.275
N 1.039 2.029 2.403
H -1.852 0.176 -2.473

## C[Si](C)(C)N1CSCCCC[C@H]1NCc1cccc(C(N)=O)c1, C17H29N3OSSi

Frequencies (harmonic, cm-1): 17, 22, 36, 52, 56, 59, 80, 101, 122, 151, 151, 158, 171, 187, 190, 198, 204, 211, 217, 227, 236, 245, 263, 270, 288, 298, 359, 362, 366, 382, 398, 421, 446, 464, 504, 515, 521, 560, 577, 586, 627, 643, 667, 673, 686, 689, 693, 699, 710, 737, 756, 762, 766, 774, 787, 824, 829, 853, 858, 862, 877, 914, 924, 927, 951, 959, 983, 1006, 1016, 1018, 1030, 1079, 1089, 1106, 1111, 1126, 1139, 1148, 1159, 1170, 1183, 1193, 1213, 1234, 1258, 1279, 1280, 1285, 1291, 1296, 1302, 1307, 1331, 1338, 1343, 1343, 1379, 1389, 1396, 1404, 1409, 1428, 1454, 1459, 1461, 1465, 1467, 1469, 1474, 1476, 1478, 1483, 1486, 1496, 1497, 1512, 1523, 1626, 1638, 1654, 1756, 2945, 2963, 3015, 3016, 3017, 3020, 3024, 3025, 3038, 3044, 3055, 3068, 3074, 3083, 3095, 3098, 3102, 3105, 3106, 3114, 3116, 3125, 3170, 3194, 3196, 3215, 3509, 3598, 3729
Zero-point energy: 278.6 kcal/mol
Entropy at 298.15 K (vibrations below 60 cm^-1 counted as 60): 710.5 J/(mol K)
Rotational constants (GHz): 0.418, 0.114, 0.106

52
C[Si](C)(C)N1CSCCCC[C@H]1NCc1cccc(C(N)=O)c1 C17H29N3OSSi
Si -0.055 -0.803 1.846
C -1.764 3.728 2.204
C 0.723 2.994 2.072
H -2.819 1.330 1.027
H -0.157 -3.223 1.341
H 2.173 0.194 2.318
H 0.731 1.224 -1.447
H 0.533 2.181 2.775
H -1.222 2.125 -0.072
H 1.712 3.390 2.313
S -2.246 2.255 3.144
H -2.633 0.116 2.289
H -0.122 4.487 3.332
C -0.371 1.502 0.243
H 2.130 -0.508 0.695
H 0.062 -1.878 4.052
H -1.564 0.933 -2.184
C -0.604 -2.326 0.907
H -2.062 3.570 1.168
H 0.785 -3.385 -5.354
H -1.664 -0.372 -1.010
H -1.356 -2.156 -5.720
N 2.952 -3.251 -2.043
C -0.473 -0.824 -2.723
N 0.096 0.685 -0.870
H 2.257 -1.553 2.117
H -2.377 4.544 2.585
C 0.785 2.425 0.660
C -0.516 -1.048 3.639
H -0.328 -2.285 -0.147
C -2.160 0.981 1.826
C 0.415 -2.674 -4.629
H -1.570 -1.291 3.776
H 2.370 -3.052 -1.251
H -0.301 -0.156 4.230
H 1.706 1.844 0.568
C -1.213 -1.064 -3.879
N -0.875 0.633 1.292
O 2.981 -3.772 -4.241
C 2.432 -3.221 -3.306
H -2.135 -0.522 -4.043
C -0.979 0.147 -1.686
C -0.773 -1.984 -4.826
C 1.162 -2.447 -3.476
H 1.305 -1.298 -1.652
H 0.852 3.238 -0.069
C 1.799 -0.641 1.725
H -1.688 -2.445 0.962
H -0.096 4.940 1.639
H 3.729 -3.872 -1.905
C 0.719 -1.520 -2.534
C -0.288 4.106 2.322

## N#CCN(c1ccsn1)C1CCCCC1, C11H15N3S

Frequencies (harmonic, cm-1): 32, 46, 73, 83, 97, 163, 218, 232, 265, 284, 295, 348, 366, 395, 436, 454, 470, 492, 515, 614, 650, 690, 711, 758, 803, 805, 848, 858, 866, 883, 894, 909, 912, 932, 944, 960, 1035, 1052, 1073, 1091, 1095, 1104, 1126, 1182, 1210, 1221, 1274, 1298, 1300, 1310, 1339, 1342, 1362, 1372, 1386, 1388, 1389, 1392, 1416, 1423, 1461, 1473, 1491, 1493, 1496, 1501, 1515, 1571, 2287, 3013, 3021, 3023, 3028, 3030, 3045, 3078, 3082, 3082, 3087, 3094, 3099, 3149, 3238, 3255
Zero-point energy: 157.4 kcal/mol
Entropy at 298.15 K (vibrations below 60 cm^-1 counted as 60): 490.4 J/(mol K)
Rotational constants (GHz): 0.923, 0.352, 0.300

30
N#CCN(c1ccsn1)C1CCCCC1 C11H15N3S
H -2.761 1.069 -0.950
C 1.176 -3.915 -0.271
H 1.805 1.475 -1.522
C -2.203 1.798 0.996
H -0.038 -0.853 1.549
H 0.029 2.227 -0.571
H -2.345 2.773 -0.930
H -0.557 1.438 -2.039
H -3.232 2.016 1.282
C -0.644 1.452 -0.950
H -1.580 2.596 1.412
H -1.818 0.485 2.671
N 2.690 -2.019 -0.721
H -0.981 -0.622 -0.758
H 0.770 -4.893 -0.072
N 3.149 1.330 1.310
C -2.068 1.800 -0.524
C 1.417 -1.673 -0.661
C -1.759 0.463 1.582
C -0.338 0.115 1.146
C -0.247 0.096 -0.381
H 2.933 0.120 -1.594
H -2.442 -0.323 1.244
C 0.498 -2.738 -0.392
S 2.837 -3.641 -0.483
C 2.143 0.580 -1.007
C 2.726 0.988 0.289
N 1.050 -0.359 -0.897
H -0.570 -2.641 -0.297
H 0.361 0.856 1.540